Geometry and vibrations, calculated (gas phase, Å, at the energy minimum):

**CO[C@@H]1CCCCC[C@@H]2N[C@H](C(F)(F)F)[C@H]([C@@H](O)CN3CCC3)[C@@H]21, C17H29F3N2O2**

53
CO[C@@H]1CCCCC[C@@H]2N[C@H](C(F)(F)F)[C@H]([C@@H](O)CN3CCC3)[C@@H]21 C17H29F3N2O2
C -1.7095 -2.5327 -0.4196
O -0.9138 -1.7308 0.4225
C 0.3883 -1.4938 -0.0783
C 1.2726 -2.7412 0.0275
C 1.3478 -3.4304 1.3865
C 2.1798 -2.6928 2.4453
C 1.3576 -2.0077 3.5321
C 0.3345 -0.9974 3.0211
C 0.9494 0.0320 2.0806
N 0.2624 1.3297 2.2062
C 0.7098 2.0754 1.0397
C 0.2184 3.5062 1.0552
F -1.0921 3.6661 1.1723
F 0.6177 4.1527 -0.0479
F 0.7788 4.1424 2.1048
C 0.3521 1.0998 -0.0886
C -1.1282 1.0295 -0.4937
O -2.0509 1.0931 0.5719
C -1.5033 2.0912 -1.5225
N -0.8108 1.8578 -2.7716
C -1.1131 2.7864 -3.8777
C -1.0494 1.5971 -4.8508
C -1.2711 0.7254 -3.6032
C 0.9565 -0.2075 0.5304
H -1.3500 -3.5639 -0.4659
H -2.7139 -2.5233 -0.0064
H -1.7376 -2.1249 -1.4364
H 0.3094 -1.2812 -1.1566
H 0.8952 -3.4621 -0.7013
H 2.2782 -2.4763 -0.3109
H 0.3339 -3.5972 1.7585
H 1.7777 -4.4192 1.2216
H 2.8238 -1.9575 1.9536
H 2.8566 -3.3969 2.9311
H 2.0435 -1.5019 4.2176
H 0.8390 -2.7694 4.1188
H -0.0701 -0.4552 3.8791
H -0.5048 -1.4892 2.5381
H 2.0003 0.1641 2.3783
H 0.5123 1.7867 3.0753
H 1.8048 2.1966 1.0288
H 0.8942 1.3450 -1.0025
H -1.2591 0.0717 -1.0066
H -1.5506 1.0561 1.3988
H -1.2601 3.0935 -1.1758
H -2.5962 2.0437 -1.6501
H -2.1310 3.1901 -3.8059
H -0.4050 3.6042 -3.9980
H -1.7971 1.5493 -5.6359
H -0.0563 1.4645 -5.2708
H -0.6923 -0.1928 -3.5028
H -2.3351 0.5051 -3.4431
H 2.0069 -0.2100 0.2271

Vibrational wavenumbers, cm⁻¹: 25, 32, 46, 69, 76, 86, 92, 107, 129, 144, 152, 169, 174, 180, 199, 215, 219, 261, 268, 272, 287, 314, 318, 339, 362, 389, 400, 411, 429, 439, 480, 486, 524, 541, 554, 577, 596, 665, 685, 708, 721, 738, 772, 785, 801, 804, 838, 847, 864, 873, 906, 936, 939, 945, 947, 965, 990, 1003, 1019, 1028, 1035, 1039, 1055, 1080, 1089, 1099, 1123, 1129, 1134, 1144, 1146, 1149, 1154, 1158, 1170, 1183, 1187, 1204, 1207, 1210, 1223, 1227, 1233, 1238, 1251, 1258, 1264, 1272, 1283, 1286, 1298, 1314, 1319, 1332, 1337, 1346, 1350, 1354, 1366, 1379, 1380, 1383, 1391, 1397, 1399, 1408, 1409, 1417, 1424, 1437, 1469, 1476, 1487, 1488, 1492, 1492, 1493, 1502, 1503, 1506, 1508, 1512, 1518, 1534, 2934, 2935, 2944, 2948, 2973, 2985, 2990, 3017, 3021, 3024, 3028, 3032, 3034, 3042, 3052, 3060, 3066, 3072, 3073, 3080, 3081, 3090, 3098, 3123, 3140, 3142, 3155, 3518, 3675
Zero-point energy: 290.4 kcal/mol
Entropy at 298.15 K (vibrations below 60 cm^-1 counted as 60): 662.7 J/(mol K)
Rotational constants (GHz): 0.300, 0.193, 0.135

**CS(=O)(=O)c1cnc(Cc2cc3ccccc3cn2)[nH]1, C14H13N3O2S**

33
CS(=O)(=O)c1cnc(Cc2cc3ccccc3cn2)[nH]1 C14H13N3O2S
C 0.0850 -4.9305 2.3741
S 0.4904 -3.2831 2.8657
O 1.7140 -2.9272 2.2064
O 0.3629 -3.2119 4.2878
C -0.7578 -2.3084 2.1656
C -1.9926 -1.9286 2.6261
N -2.6235 -1.1563 1.6883
C -1.7780 -1.0729 0.6753
C -2.0214 -0.3231 -0.5930
C -0.8663 0.5583 -0.9884
C -1.0156 1.9055 -1.1851
C 0.0965 2.6887 -1.5739
C 0.0262 4.0841 -1.7991
C 1.1495 4.7766 -2.1728
C 2.3880 4.1143 -2.3371
C 2.4810 2.7635 -2.1239
C 1.3348 2.0295 -1.7391
C 1.3726 0.6339 -1.5007
N 0.3321 -0.0812 -1.1453
N -0.6415 -1.7662 0.9084
H -0.8727 -5.2006 2.8086
H 0.0560 -4.9791 1.2891
H 0.8782 -5.5653 2.7632
H -2.4378 -2.1615 3.5771
H -2.9259 0.2636 -0.4556
H -2.2038 -1.0369 -1.4003
H -1.9806 2.3731 -1.0419
H -0.9198 4.5926 -1.6713
H 1.0921 5.8422 -2.3440
H 3.2603 4.6806 -2.6297
H 3.4234 2.2460 -2.2446
H 2.3131 0.1051 -1.6116
H 0.1811 -1.7248 0.3216

Vibrational wavenumbers, cm⁻¹: 21, 27, 46, 55, 98, 107, 136, 187, 208, 224, 231, 291, 306, 316, 336, 358, 395, 410, 449, 473, 500, 508, 522, 547, 568, 632, 641, 671, 685, 734, 748, 758, 782, 785, 798, 818, 868, 882, 895, 902, 951, 958, 969, 974, 978, 983, 1004, 1005, 1032, 1036, 1134, 1148, 1153, 1170, 1179, 1194, 1216, 1226, 1285, 1291, 1299, 1320, 1354, 1358, 1383, 1386, 1403, 1421, 1455, 1460, 1462, 1473, 1478, 1492, 1521, 1534, 1578, 1620, 1639, 1680, 3039, 3059, 3132, 3153, 3164, 3177, 3180, 3184, 3186, 3198, 3209, 3269, 3565
Zero-point energy: 159.6 kcal/mol
Entropy at 298.15 K (vibrations below 60 cm^-1 counted as 60): 549.0 J/(mol K)
Rotational constants (GHz): 0.750, 0.142, 0.129